Reaction enthalpies from bond strengths (computed, isolated molecules, 298.15 K, bond dissociation enthalpies in kJ/mol, from a machine-learned potential, ±2 kJ/mol)

c1cc(NCC2CCC2)cnn1 + hydrogen fluoride (F) → fluoromethylcyclobutane (FCC1CCC1) + Nc1ccnnc1
Broken: C-N in c1cc(NCC2CCC2)cnn1 328.3, F-H in hydrogen fluoride (F) 570.3
Formed: C-F in fluoromethylcyclobutane (FCC1CCC1) 469.6, N-H in Nc1ccnnc1 401.2
ΔH = 898.6 - 870.8 = 27.8 kJ/mol